Distorted molecules, calculated positions (Å) and forces (kcal/mol/Å, ±0.2). Atoms in the order of the SMILES, hydrogens last

**C/C(=C\c1ccccc1)CC(=O)O**

Energy above the relaxed shape: 42.8 kcal/mol

atom x y z Fx Fy Fz
C1 1.161 -1.259 0.859 -3.1 13.8 86.2
C2 0.320 -1.113 -0.313 -12.9 -20.5 -58.0
C3 -0.253 0.016 -0.830 29.3 -119.1 2.9
C4 -0.157 1.237 -0.277 -31.8 147.0 120.8
C5 -0.026 2.427 -1.004 29.1 -79.5 -79.6
C6 0.100 3.631 -0.490 -15.3 136.3 12.8
C7 -0.224 3.926 0.842 28.1 -49.6 6.1
C8 -0.367 2.840 1.707 -15.8 -40.7 -49.8
C9 -0.424 1.522 1.161 28.5 -1.5 -46.6
C10 0.212 -2.416 -1.124 -92.4 12.8 -10.8
C11 -0.725 -3.499 -0.437 118.6 41.0 -102.2
O12 -1.188 -3.329 0.593 -74.0 6.6 114.5
O13 -0.686 -4.647 -1.111 18.8 24.0 -36.9
H14 1.506 -0.272 1.286 -5.1 -22.5 -13.9
H15 2.029 -1.921 0.742 -6.9 4.2 -6.3
H16 0.531 -1.719 1.737 24.8 14.3 -35.7
H17 -0.758 -0.088 -1.738 -14.7 -2.9 -32.3
H18 0.216 2.328 -2.090 -9.6 -0.4 18.7
H19 0.286 4.567 -1.153 -5.1 -45.2 22.2
H20 -0.110 4.872 1.272 -2.1 32.5 4.2
H21 -0.567 2.938 2.732 -3.1 7.6 27.4
H22 -0.566 0.637 1.758 -4.7 3.2 10.4
H23 -0.327 -2.254 -2.102 14.5 4.5 18.0
H24 1.104 -2.883 -1.389 40.3 -15.2 -2.2
H25 -1.197 -5.199 -0.585 -35.5 -50.7 30.0

**COc1ccc(/C=C/CCN)cc1**

Energy above the relaxed shape: 110.5 kcal/mol

atom x y z Fx Fy Fz
C1 4.959 1.270 1.463 -10.0 -54.4 -105.6
O2 3.887 1.870 0.694 55.2 12.0 22.3
C3 2.715 1.274 0.689 -75.0 6.6 -8.0
C4 1.679 2.006 0.059 39.3 -78.0 17.5
C5 0.454 1.331 -0.153 -30.4 182.6 -73.8
C6 0.056 0.268 0.397 42.7 -174.0 97.5
C7 -1.263 -0.458 0.340 115.4 126.2 -33.9
C8 -2.251 0.047 -0.289 -108.6 17.0 -33.2
C9 -3.578 -0.705 -0.318 10.3 77.5 -70.0
C10 -3.810 -1.204 -1.757 -84.2 -103.0 146.2
N11 -2.921 -2.194 -2.053 68.0 -54.3 25.3
C12 1.271 -0.441 1.153 -371.6 -108.4 -39.4
C13 2.375 -0.026 1.317 237.8 188.4 -31.3
H14 5.858 1.838 1.297 -0.4 5.9 5.2
H15 4.690 1.049 2.417 -15.9 5.2 70.7
H16 5.080 0.208 1.005 9.2 37.5 12.5
H17 1.977 2.815 -0.527 2.3 33.4 -12.0
H18 -0.358 1.993 -0.656 32.8 -26.2 8.4
H19 -1.301 -1.268 0.854 -10.9 -119.6 70.4
H20 -2.300 0.998 -0.840 13.8 -10.3 7.5
H21 -4.412 -0.025 -0.105 4.9 -3.8 8.4
H22 -3.556 -1.523 0.295 -2.2 -45.6 37.1
H23 -4.864 -1.714 -1.645 34.4 15.6 -8.0
H24 -3.944 -0.618 -2.489 -17.9 129.7 -111.3
H25 -3.005 -2.602 -2.922 -13.4 -21.2 -47.1
H26 -1.948 -1.964 -1.968 4.8 10.3 7.2
H27 0.872 -1.328 1.665 14.3 -1.9 -7.4
H28 3.176 -0.486 1.700 55.1 -47.5 44.7